**Conformers, computed (gas phase, atoms numbered as in the SMILES, hydrogens last, machine-learned potential, ±0.4 kJ/mol)**

N[C@H]1CCC[C@H]2CCC[C@@]23CSCC[C@@H]13

conformer: shape | relative energy (kJ/mol)
1: H16-N1-C2-C3 178° | 0.00
2: H16-N1-C2-C3 161°; C9 on C10 axial; C6 on C10 equatorial; C2 on C15 axial | 1.08
3: H16-N1-C2-C3 -83°; C9 on C10 axial; C6 on C10 equatorial; C2 on C15 axial | 10.48
4: H16-N1-C2-C3 67° | 21.70
5: H16-N1-C2-C3 -57° | 24.20

N[C@H]1CCC[C@@H]2CCC[C@]23CSCC[C@@H]13

conformer: shape; relative energy (kJ/mol)
1: H16-N1-C2-C3 166°; 0.00
2: H16-N1-C2-C3 54°; 0.73
3: H16-N1-C2-C3 66°; 4.94
4: H16-N1-C2-C3 169°; 6.92

N[C@H]1CCC[C@H]2N[C@@H](B(O)O)O[C@]12C[C@H](O)C(=O)O

conformer: shape | relative energy (kJ/mol)
1: H20-N1-C2-C3 54°; N7-C8-B9-O10 17°; C8-B9-O10-H32 146°; C8-B9-O11-H33 -173°; O12-C13-C14-C15 -47°; N1 on C2 equatorial; N7 on C6 equatorial; O12 on C13 equatorial; C14 on C13 axial; hydrogen bond N7-H···O10 2.25 Å; hydrogen bond O10-H···O18 2.08 Å; hydrogen bond O16-H···N1 1.82 Å | 0.00
2: H20-N1-C2-C3 66°; N7-C8-B9-O10 -169°; C8-B9-O10-H32 0°; C8-B9-O11-H33 170°; O12-C13-C14-C15 -57°; N1 on C2 equatorial; N7 on C6 equatorial; O12 on C13 equatorial; C14 on C13 axial | 16.11
3: H20-N1-C2-C3 50°; N7-C8-B9-O10 16°; C8-B9-O10-H32 174°; C8-B9-O11-H33 -171°; O12-C13-C14-C15 -53°; N1 on C2 equatorial; N7 on C6 equatorial; O12 on C13 equatorial; C14 on C13 axial; hydrogen bond O16-H···O12 1.82 Å | 20.41
4: H20-N1-C2-C3 65°; N7-C8-B9-O10 1°; C8-B9-O10-H32 10°; C8-B9-O11-H33 -176°; O12-C13-C14-C15 -53°; N1 on C2 equatorial; N7 on C6 equatorial; O12 on C13 equatorial; C14 on C13 axial; hydrogen bond O10-H···N7 2.26 Å | 27.46

N[C@H]1CCC[C@H]2S[C@H]2[C@@H]1OC(F)(F)F

1: H15-N1-C2-C3 -177°; C8-C9-O10-C11 115°; C9-O10-C11-F12 180° | 0.00
2: H15-N1-C2-C3 62°; C8-C9-O10-C11 114°; C9-O10-C11-F12 60° | 5.72
3: H15-N1-C2-C3 165°; C8-C9-O10-C11 111°; C9-O10-C11-F12 -59° | 6.79
4: H15-N1-C2-C3 -63°; C8-C9-O10-C11 121°; C9-O10-C11-F12 -64° | 13.27
5: H15-N1-C2-C3 62°; C8-C9-O10-C11 -44°; C9-O10-C11-F12 -162° | 14.03